# Conformers (calculated, gas phase, atoms numbered as in the SMILES, hydrogens last, machine-learned potential, ±0.004 eV)

## Nc1ccc2ccc(S(N)(=O)=O)cc2n1

{"conformer": "1", "shape": "H16-N1-C2-C3 27°; C7-C8-S9-N10 77°; C8-S9-N10-H22 -128°", "delta_e_ev": 0.000}
{"conformer": "2", "shape": "H16-N1-C2-C3 26°; C7-C8-S9-N10 -85°; C8-S9-N10-H22 66°", "delta_e_ev": 0.001}
{"conformer": "3", "shape": "H16-N1-C2-C3 27°; C7-C8-S9-N10 -76°; C8-S9-N10-H22 -107°", "delta_e_ev": 0.003}

## C#C[C@H]1[C@H](Oc2ccco2)[C@H](C(=C)P(C)C)CCC[C@H]1C(F)F

{"conformer": "1", "shape": "C3-C4-O5-C6 82°; C4-O5-C6-C7 0°; C4-C11-C12-C13 -75°; C11-C12-P14-C15 -69°; C19-C20-C21-F22 -180°", "delta_e_ev": 0.000}
{"conformer": "2", "shape": "C3-C4-O5-C6 94°; C4-O5-C6-C7 142°; C4-C11-C12-C13 -40°; C11-C12-P14-C15 -75°; C19-C20-C21-F22 -62°", "delta_e_ev": 0.046}
{"conformer": "3", "shape": "C3-C4-O5-C6 89°; C4-O5-C6-C7 115°; C4-C11-C12-C13 -82°; C11-C12-P14-C15 172°; C19-C20-C21-F22 -179°", "delta_e_ev": 0.067}
{"conformer": "4", "shape": "C3-C4-O5-C6 80°; C4-O5-C6-C7 176°; C4-C11-C12-C13 137°; C11-C12-P14-C15 -73°; C19-C20-C21-F22 -61°", "delta_e_ev": 0.080}
{"conformer": "5", "shape": "C3-C4-O5-C6 93°; C4-O5-C6-C7 138°; C4-C11-C12-C13 -40°; C11-C12-P14-C15 -78°; C19-C20-C21-F22 -70°", "delta_e_ev": 0.124}

## C#C[C@H]1[C@H](Oc2ccco2)[C@H](C(=C)P(C)C)CCC[C@@H]1C(F)F

{"conformer": "1", "shape": "C3-C4-O5-C6 78°; C4-O5-C6-C7 -1°; C4-C11-C12-C13 -59°; C11-C12-P14-C15 -53°; C19-C20-C21-F22 -56°", "delta_e_ev": 0.000}
{"conformer": "2", "shape": "C3-C4-O5-C6 77°; C4-O5-C6-C7 4°; C4-C11-C12-C13 -48°; C11-C12-P14-C15 -77°; C19-C20-C21-F22 -63°", "delta_e_ev": 0.040}
{"conformer": "3", "shape": "C3-C4-O5-C6 78°; C4-O5-C6-C7 3°; C4-C11-C12-C13 -42°; C11-C12-P14-C15 -177°; C19-C20-C21-F22 63°", "delta_e_ev": 0.052}
{"conformer": "4", "shape": "C3-C4-O5-C6 126°; C4-O5-C6-C7 2°; C4-C11-C12-C13 -110°; C11-C12-P14-C15 173°; C19-C20-C21-F22 170°", "delta_e_ev": 0.132}
{"conformer": "5", "shape": "C3-C4-O5-C6 80°; C4-O5-C6-C7 177°; C4-C11-C12-C13 -32°; C11-C12-P14-C15 89°; C19-C20-C21-F22 55°", "delta_e_ev": 0.217}

## C#C[C@H]1[C@H](Oc2ccco2)[C@@H](C(=C)P(C)C)CCC[C@H]1C(F)F

{"conformer": "1", "shape": "C3-C4-O5-C6 72°; C4-O5-C6-C7 -120°; C4-C11-C12-C13 56°; C11-C12-P14-C15 176°; C19-C20-C21-F22 -176°", "delta_e_ev": 0.000}
{"conformer": "2", "shape": "C3-C4-O5-C6 76°; C4-O5-C6-C7 -1°; C4-C11-C12-C13 -125°; C11-C12-P14-C15 -106°; C19-C20-C21-F22 -178°", "delta_e_ev": 0.030}
{"conformer": "3", "shape": "C3-C4-O5-C6 79°; C4-O5-C6-C7 2°; C4-C11-C12-C13 -106°; C11-C12-P14-C15 -170°; C19-C20-C21-F22 -59°", "delta_e_ev": 0.042}
{"conformer": "4", "shape": "C3-C4-O5-C6 77°; C4-O5-C6-C7 -116°; C4-C11-C12-C13 -93°; C11-C12-P14-C15 -67°; C19-C20-C21-F22 66°", "delta_e_ev": 0.070}
{"conformer": "5", "shape": "C3-C4-O5-C6 77°; C4-O5-C6-C7 -1°; C4-C11-C12-C13 -118°; C11-C12-P14-C15 17°; C19-C20-C21-F22 65°", "delta_e_ev": 0.131}

## C#C[C@H]1[C@H](Oc2ccco2)[C@@H](C(=C)P(C)C)CCC[C@@H]1C(F)F

{"conformer": "1", "shape": "C3-C4-O5-C6 77°; C4-O5-C6-C7 -118°; C4-C11-C12-C13 59°; C11-C12-P14-C15 177°; C19-C20-C21-F22 168°", "delta_e_ev": 0.000}
{"conformer": "2", "shape": "C3-C4-O5-C6 78°; C4-O5-C6-C7 2°; C4-C11-C12-C13 -102°; C11-C12-P14-C15 -168°; C19-C20-C21-F22 168°", "delta_e_ev": 0.048}
{"conformer": "3", "shape": "C3-C4-O5-C6 106°; C4-O5-C6-C7 -2°; C4-C11-C12-C13 59°; C11-C12-P14-C15 175°; C19-C20-C21-F22 -57°", "delta_e_ev": 0.062}
{"conformer": "4", "shape": "C3-C4-O5-C6 111°; C4-O5-C6-C7 -7°; C4-C11-C12-C13 58°; C11-C12-P14-C15 -46°; C19-C20-C21-F22 56°", "delta_e_ev": 0.112}
{"conformer": "5", "shape": "C3-C4-O5-C6 92°; C4-O5-C6-C7 -176°; C4-C11-C12-C13 47°; C11-C12-P14-C15 -41°; C19-C20-C21-F22 -63°", "delta_e_ev": 0.123}

## NC[C@H]1C=CCC[C@H]1S

{"conformer": "1", "shape": "H10-N1-C2-C3 80°; N1-C2-C3-C4 -179°; C7-C8-S9-H22 76°", "delta_e_ev": 0.000}
{"conformer": "2", "shape": "H10-N1-C2-C3 -52°; N1-C2-C3-C4 -179°; C7-C8-S9-H22 75°", "delta_e_ev": 0.027}
{"conformer": "3", "shape": "H10-N1-C2-C3 -64°; N1-C2-C3-C4 -178°; C7-C8-S9-H22 -162°", "delta_e_ev": 0.037}
{"conformer": "4", "shape": "H10-N1-C2-C3 60°; N1-C2-C3-C4 -69°; C7-C8-S9-H22 58°", "delta_e_ev": 0.038}
{"conformer": "5", "shape": "H10-N1-C2-C3 67°; N1-C2-C3-C4 180°; C7-C8-S9-H22 -60°", "delta_e_ev": 0.066}